Enthalpies of isomers (calculated, gas phase, 298.15 K)

C9H11FN2O3S (±0.03 eV):

| isomer | relative enthalpy (eV) |
| --- | --- |
| O=S(=O)(c1cnccn1)[C@H]1CC[C@H](F)CO1 | 1.591 |
| CC(C)(n1cc(C=O)cn1)[C@](F)(S)C(=O)O | 0.632 |
| CC(=O)NCNS(=O)(=O)c1cccc(F)c1 | 0.000 |

C10H18O2 (±0.01 eV):

| isomer | relative enthalpy (eV) |
| --- | --- |
| CC(=O)C/C=C/[C@H](O)C(C)(C)C | 0.028 |
| CC(=O)C/C=C\[C@H](O)C(C)(C)C | 0.000 |

C6H6ClF3 (±0.009 eV):

| isomer | relative enthalpy (eV) |
| --- | --- |
| C=C(/C=C\CCl)C(F)(F)F | 0.076 |
| C=C(/C=C/CCl)C(F)(F)F | 0.000 |